Computed positions (Å), relaxed molecules. Atoms in the order of the SMILES, hydrogens last

## O=C(O)C(=O)CCCl

O1: at (-0.794, -2.415, -0.508)
C2: at (0.062, -1.959, 0.196)
O3: at (0.829, -2.680, 1.007)
C4: at (0.392, -0.459, 0.235)
O5: at (1.298, -0.090, 0.947)
C6: at (-0.418, 0.435, -0.656)
C7: at (-0.259, 1.898, -0.317)
Cl8: at (-1.067, 2.274, 1.229)
H9: at (1.432, -2.058, 1.445)
H10: at (-1.461, 0.120, -0.624)
H11: at (-0.079, 0.246, -1.679)
H12: at (0.785, 2.168, -0.201)
H13: at (-0.721, 2.522, -1.074)

## C=C[C@@H](C=O)OC/C=C\NC(C)=O

C1: at (-2.702, -2.715, 1.888)
C2: at (-1.813, -2.121, 1.096)
C3: at (-1.472, -0.662, 1.167)
C4: at (-0.192, -0.529, 1.982)
O5: at (0.860, -0.144, 1.532)
O6: at (-1.318, -0.174, -0.133)
C7: at (-1.381, 1.258, -0.206)
C8: at (-0.965, 1.697, -1.569)
C9: at (0.293, 1.563, -2.006)
N10: at (1.309, 0.996, -1.254)
C11: at (2.606, 0.945, -1.704)
C12: at (3.549, 0.202, -0.794)
O13: at (2.952, 1.438, -2.759)
H14: at (-2.889, -3.776, 1.820)
H15: at (-3.273, -2.155, 2.617)
H16: at (-1.251, -2.683, 0.361)
H17: at (-2.262, -0.130, 1.717)
H18: at (-0.278, -0.846, 3.036)
H19: at (-0.714, 1.685, 0.552)
H20: at (-2.400, 1.581, 0.019)
H21: at (-1.701, 2.119, -2.234)
H22: at (0.608, 1.888, -2.986)
H23: at (1.084, 0.541, -0.380)
H24: at (3.251, 0.273, 0.249)
H25: at (4.551, 0.596, -0.932)
H26: at (3.552, -0.850, -1.079)

## CC(C)/C=C/OCc1ccc(Cl)cc1

C1: at (2.655, -0.744, 0.687)
C2: at (2.282, 0.704, 0.996)
C3: at (3.201, 1.662, 0.242)
C4: at (0.846, 0.961, 0.646)
C5: at (-0.058, 1.328, 1.555)
O6: at (-1.382, 1.595, 1.367)
C7: at (-1.861, 1.494, 0.039)
C8: at (-1.970, 0.073, -0.454)
C9: at (-2.279, -0.961, 0.425)
C10: at (-2.405, -2.266, -0.032)
C11: at (-2.226, -2.531, -1.383)
Cl12: at (-2.376, -4.158, -1.960)
C13: at (-1.921, -1.516, -2.279)
C14: at (-1.792, -0.216, -1.803)
H15: at (3.699, -0.938, 0.933)
H16: at (2.516, -0.953, -0.375)
H17: at (2.031, -1.438, 1.248)
H18: at (2.409, 0.875, 2.069)
H19: at (3.075, 1.538, -0.836)
H20: at (4.247, 1.468, 0.480)
H21: at (2.976, 2.698, 0.490)
H22: at (0.568, 0.813, -0.391)
H23: at (0.202, 1.455, 2.597)
H24: at (-2.847, 1.956, 0.067)
H25: at (-1.228, 2.079, -0.634)
H26: at (-2.406, -0.744, 1.477)
H27: at (-2.637, -3.073, 0.647)
H28: at (-1.779, -1.744, -3.325)
H29: at (-1.539, 0.577, -2.494)

## [N-]=[N+]=N/C=C\c1ccc([N+](=O)[O-])cc1

N1: at (-2.887, 3.865, -2.617)
N2: at (-2.286, 3.003, -2.198)
N3: at (-1.627, 2.132, -1.612)
C4: at (-1.268, 1.027, -2.404)
C5: at (-0.562, -0.019, -1.948)
C6: at (-0.021, -0.280, -0.617)
C7: at (0.683, -1.478, -0.432)
C8: at (1.225, -1.819, 0.797)
C9: at (1.059, -0.939, 1.854)
N10: at (1.623, -1.284, 3.162)
O11: at (1.496, -0.472, 4.067)
O12: at (2.185, -2.365, 3.269)
C13: at (0.373, 0.258, 1.713)
C14: at (-0.168, 0.584, 0.480)
H15: at (-1.592, 1.045, -3.438)
H16: at (-0.368, -0.788, -2.685)
H17: at (0.804, -2.153, -1.268)
H18: at (1.764, -2.740, 0.946)
H19: at (0.269, 0.913, 2.564)
H20: at (-0.705, 1.511, 0.366)

## CC(=O)C/C(=N\O)P(C)C

C1: at (2.578, 1.887, -0.916)
C2: at (1.273, 1.377, -0.371)
O3: at (0.254, 2.026, -0.396)
C4: at (1.305, -0.012, 0.259)
C5: at (0.063, -0.798, -0.055)
N6: at (-0.207, -1.194, -1.242)
O7: at (0.797, -0.779, -2.148)
P8: at (-1.040, -1.302, 1.305)
C9: at (-2.481, -1.921, 0.367)
C10: at (-1.651, 0.361, 1.792)
H11: at (2.884, 1.244, -1.742)
H12: at (2.468, 2.910, -1.257)
H13: at (3.352, 1.825, -0.150)
H14: at (2.182, -0.558, -0.087)
H15: at (1.400, 0.124, 1.339)
H16: at (0.457, -1.103, -2.985)
H17: at (-3.287, -2.118, 1.072)
H18: at (-2.220, -2.852, -0.132)
H19: at (-2.812, -1.202, -0.381)
H20: at (-2.408, 0.232, 2.566)
H21: at (-0.839, 0.952, 2.213)
H22: at (-2.071, 0.903, 0.946)

## C/C=N\CCC#N

C1: at (1.567, -1.162, 0.113)
C2: at (0.216, -1.483, -0.452)
N3: at (-0.923, -0.964, -0.221)
C4: at (-1.053, 0.138, 0.713)
C5: at (-1.205, 1.442, -0.072)
C6: at (0.030, 1.778, -0.780)
N7: at (1.030, 2.006, -1.315)
H8: at (2.027, -2.076, 0.490)
H9: at (1.555, -0.419, 0.902)
H10: at (2.199, -0.785, -0.691)
H11: at (0.213, -2.285, -1.188)
H12: at (-0.228, 0.231, 1.423)
H13: at (-1.969, -0.018, 1.280)
H14: at (-2.006, 1.336, -0.801)
H15: at (-1.456, 2.263, 0.599)